**Calculated geometry and vibrations (isolated molecules, Å, at the energy minimum)**

N#CC[C@@H](N)[C@H]1CO1, C5H8N2O:

16
N#CC[C@@H](N)[C@H]1CO1 C5H8N2O
N -1.1735 0.3155 -0.7949
O -0.6425 -0.1754 1.9162
C 0.2078 0.2742 -0.3653
H 0.4246 -1.8601 -0.0828
H 1.3093 0.5351 1.5203
H -0.4658 1.7638 2.7695
H -1.7039 -0.4030 -0.3171
H -1.2453 0.1494 -1.7895
C -0.7310 1.2591 1.8505
N 0.8009 -1.6044 -3.2026
C 0.9190 -1.0673 -0.6456
H 0.7508 1.0646 -0.8880
H -1.5872 1.6314 1.3080
H 1.9614 -1.0279 -0.3269
C 0.8739 -1.3943 -2.0678
C 0.3016 0.5391 1.1161

Frequencies (harmonic, cm-1): 71, 96, 140, 242, 266, 320, 372, 381, 437, 548, 645, 789, 861, 871, 894, 934, 962, 1031, 1063, 1102, 1146, 1176, 1180, 1194, 1265, 1294, 1310, 1365, 1419, 1460, 1477, 1527, 1652, 2296, 3052, 3058, 3107, 3125, 3132, 3236, 3502, 3593
Zero-point energy: 3.570 eV
Entropy at 298.15 K (vibrations below 60 cm^-1 counted as 60): 371.8 J/(mol K)
Rotational constants (GHz): 5.980, 1.106, 1.026

N#CC[C@@H](N)CCF, C5H9FN2:

17
N#CC[C@@H](N)CCF C5H9FN2
H 0.9142 2.2809 0.7398
C -0.8108 1.5349 1.6318
H 2.1500 -0.0244 1.0818
H -0.5023 2.2411 -0.3083
C -0.6999 -0.5051 -0.5531
H 0.4490 -2.3071 -0.8172
H -1.2719 -0.8440 0.3152
H -1.3654 0.1117 -1.1595
N -1.4702 1.3489 2.5633
C -0.2810 -1.7092 -1.3577
C 0.4952 0.3156 -0.0824
H 1.1354 0.5128 -0.9431
F 0.3212 -1.2806 -2.5399
H 0.7614 -0.5750 1.7394
N 1.2678 -0.4678 0.8679
C 0.0449 1.6882 0.4556
H -1.1378 -2.3209 -1.6335

Frequencies (harmonic, cm-1): 57, 80, 124, 145, 245, 290, 326, 373, 394, 440, 511, 674, 787, 848, 866, 896, 939, 1014, 1033, 1063, 1106, 1147, 1197, 1245, 1271, 1286, 1342, 1361, 1406, 1429, 1436, 1474, 1477, 1519, 1663, 2294, 3036, 3059, 3073, 3076, 3092, 3110, 3139, 3493, 3590
Zero-point energy: 3.870 eV
Entropy at 298.15 K (vibrations below 60 cm^-1 counted as 60): 388.5 J/(mol K)
Rotational constants (GHz): 4.111, 1.026, 0.986

N#CC[C@@H](N)Cc1ccc([N+](=O)[O-])cc1, C10H11N3O2:

26
N#CC[C@@H](N)Cc1ccc([N+](=O)[O-])cc1 C10H11N3O2
H 0.8508 0.6646 -2.0011
N -0.4823 1.5790 3.9884
C 1.1551 -0.3185 1.2348
N -1.9617 0.7288 -3.1502
H 0.3969 -2.6527 -3.3028
H -1.2182 2.6951 1.6972
H -1.5068 -1.0199 -0.5715
H 1.8297 -1.1560 1.1140
C -0.0767 1.1566 2.6423
C -0.5584 1.8553 1.5478
H -0.5422 1.9742 -0.5898
H -1.6849 -2.1586 -1.9045
C -1.1992 -1.2334 -1.5956
N 0.8135 -1.7820 -3.0011
C 0.7788 0.0731 2.5110
C 1.0653 -0.1167 -1.2686
C -1.6640 -0.1484 -2.4575
O -0.0653 0.9282 4.9352
H 2.1335 -0.3252 -1.3187
C 0.6842 0.3564 0.1056
C 0.3329 -1.3940 -1.6873
H 0.5978 -2.1901 -0.9884
H 0.5713 -1.0784 -3.6893
H 1.1350 -0.4360 3.3924
O -1.2130 2.5538 4.0796
C -0.1721 1.4445 0.2780

Frequencies (harmonic, cm-1): 29, 38, 58, 62, 99, 136, 155, 230, 262, 297, 306, 361, 370, 395, 409, 419, 444, 520, 529, 638, 645, 663, 710, 760, 808, 827, 853, 857, 871, 881, 903, 935, 988, 993, 1001, 1036, 1067, 1114, 1130, 1134, 1166, 1199, 1221, 1239, 1257, 1317, 1333, 1344, 1365, 1386, 1387, 1418, 1449, 1474, 1496, 1536, 1587, 1650, 1655, 1664, 2293, 3045, 3055, 3065, 3106, 3111, 3181, 3186, 3234, 3235, 3492, 3583
Zero-point energy: 5.558 eV
Entropy at 298.15 K (vibrations below 60 cm^-1 counted as 60): 495.0 J/(mol K)
Rotational constants (GHz): 1.391, 0.291, 0.260

N#CC[C@@H](N)Cl, C3H5ClN2:

11
N#CC[C@@H](N)Cl C3H5ClN2
N 0.6772 -0.3742 1.2498
H -0.1726 0.5352 -1.8667
C -0.0550 0.6969 -0.7984
Cl -0.3703 -2.0015 -0.6824
H 1.1309 -1.1644 1.6832
H 1.5670 -0.6886 -0.5755
H -0.2319 -0.2447 1.6757
N -2.3681 1.2190 0.3089
C -1.3586 0.9943 -0.2067
H 0.5990 1.5534 -0.6375
C 0.5825 -0.5254 -0.1504

Frequencies (harmonic, cm-1): 84, 140, 307, 346, 366, 394, 422, 594, 683, 828, 876, 966, 985, 1157, 1202, 1278, 1281, 1371, 1431, 1468, 1679, 2303, 3078, 3138, 3140, 3518, 3616
Zero-point energy: 2.272 eV
Entropy at 298.15 K (vibrations below 60 cm^-1 counted as 60): 338.8 J/(mol K)
Rotational constants (GHz): 4.180, 2.060, 1.755

N#CC[C@@H](N)S, C3H6N2S:

12
N#CC[C@@H](N)S C3H6N2S
N -2.0407 1.6683 -0.0206
C 0.6447 -0.4792 0.0709
C -0.6064 -0.3020 0.9349
N 0.2538 -0.8350 -1.2688
H -0.3281 -0.0883 1.9640
H 1.2204 -1.3015 0.4935
H 0.9178 1.8680 -0.2089
H -0.2930 -0.0914 -1.6876
H -1.1933 -1.2195 0.9037
H 1.0709 -0.9643 -1.8496
C -1.4323 0.7947 0.4307
S 1.7862 0.9504 0.2379

Frequencies (harmonic, cm-1): 90, 140, 261, 313, 317, 358, 385, 415, 622, 642, 870, 875, 896, 985, 1002, 1142, 1192, 1262, 1307, 1361, 1402, 1467, 1673, 2297, 2687, 3074, 3090, 3136, 3498, 3590
Zero-point energy: 2.501 eV
Entropy at 298.15 K (vibrations below 60 cm^-1 counted as 60): 346.3 J/(mol K)
Rotational constants (GHz): 4.029, 2.103, 1.761

N#CC[C@@H](N)[SiH3], C3H8N2Si:

14
N#CC[C@@H](N)[SiH3] C3H8N2Si
H -1.9434 -1.6507 0.1509
H 1.3445 -0.2354 0.6334
Si -0.4856 -1.8287 0.3224
C 0.2898 0.5351 -1.0680
H 0.0363 -2.6145 -0.8153
H -0.2062 -2.5245 1.5877
H 0.8618 -0.0611 -1.7798
H -0.7313 0.6114 -1.4465
N 1.3044 2.9435 -0.9044
N -0.3615 0.6646 1.3724
H 0.0692 1.5749 1.4810
C 0.3009 -0.1140 0.3319
C 0.8582 1.8824 -1.0162
H -1.3372 0.8170 1.1506

Frequencies (harmonic, cm-1): 80, 124, 149, 203, 279, 330, 365, 378, 489, 626, 642, 772, 838, 876, 939, 940, 959, 962, 1039, 1108, 1134, 1223, 1294, 1352, 1393, 1474, 1668, 2242, 2248, 2286, 2292, 3043, 3053, 3101, 3487, 3575
Zero-point energy: 2.911 eV
Entropy at 298.15 K (vibrations below 60 cm^-1 counted as 60): 363.4 J/(mol K)
Rotational constants (GHz): 7.044, 1.441, 1.261